Enthalpies of homolysis, computed (isolated molecules, 298.15 K, some bonds left out, ±2 kJ/mol):

CC(C)(C)CC(=O)OCCN

bond	radicals formed	enthalpy of homolysis (kJ/mol)
C-C	[CH2]OC(=O)CC(C)(C)C + [CH2]N	346.7
C-C	tert-butyl radical (C[C](C)C) + [CH2]C(=O)OCCN	347.8
C-C	methyl radical ([CH3]) + C[C](C)CC(=O)OCCN	363.9
C-N	[CH2]COC(=O)CC(C)(C)C + amino radical ([NH2])	364.1
C-H	CC(C)(C)CC(=O)OC[CH]N + hydrogen atom ([H])	372.9
C-O	CC(C)(C)CC([O])=O + [CH2]CN	375.4
C-C	[CH2]C(C)(C)C + NCCO[C]=O	391.4
C-H	CC(C)(C)[CH]C(=O)OCCN + hydrogen atom ([H])	397.0
C-H	CC(C)(C)CC(=O)O[CH]CN + hydrogen atom ([H])	411.5
C-O	CC(C)(C)C[C]=O + NCC[O]	415.8
N-H	CC(C)(C)CC(=O)OCC[NH] + hydrogen atom ([H])	421.3
C-H	[CH2]C(C)(C)CC(=O)OCCN + hydrogen atom ([H])	429.8

CCC(=O)N(C)CC=O

bond	radicals formed	enthalpy of homolysis (kJ/mol)
C-C	[CH2]N(C)C(=O)CC + formyl radical ([CH]=O)	313.7
C-H	CCC(=O)N(C)[CH]C=O + hydrogen atom ([H])	343.5
C-N	CCC(=O)[N]C + [CH2]C=O	344.6
C-C	ethyl radical ([CH2]C) + CN([C]=O)CC=O	362.8
C-C	methyl radical ([CH3]) + [CH2]C(=O)N(C)CC=O	364.4
C-N	CCC(=O)[N]CC=O + methyl radical ([CH3])	372.2
C-H	CCC(=O)N(C)C[C]=O + hydrogen atom ([H])	373.7
C-N	CC[C]=O + C[N]CC=O	381.4
C-H	[CH2]N(CC=O)C(=O)CC + hydrogen atom ([H])	390.1
C-H	C[CH]C(=O)N(C)CC=O + hydrogen atom ([H])	394.7
C-H	[CH2]CC(=O)N(C)CC=O + hydrogen atom ([H])	426.1

C=CC1CCCCC1C#N

bond	radicals formed	enthalpy of homolysis (kJ/mol)
C-H	C=C[C]1CCCCC1C#N + hydrogen atom ([H])	356.1
C-H	C=CC1CCCC[C]1C#N + hydrogen atom ([H])	382.1
C-H	C=CC1C[CH]CCC1C#N + hydrogen atom ([H])	414.6
C-H	C=CC1CC[CH]CC1C#N + hydrogen atom ([H])	416.7
C-H	C=CC1[CH]CCCC1C#N + hydrogen atom ([H])	418.1
C-H	C=CC1CCC[CH]C1C#N + hydrogen atom ([H])	420.1
C-C	vinyl radical ([CH]=C) + N#CC1[CH]CCCC1	423.0
C-H	C=[C]C1CCCCC1C#N + hydrogen atom ([H])	454.7
C-H	[CH]=CC1CCCCC1C#N + hydrogen atom ([H])	464.6
C-C	C=CC1[CH]CCCC1 + [C]#N	505.8

CS(=O)COS(C)(=O)=O

bond	radicals formed	enthalpy of homolysis (kJ/mol)
C-S	C[S]=O + [CH2]OS(C)(=O)=O	220.6
C-S	methyl radical ([CH3]) + CS(=O)(=O)OC[S]=O	237.4
C-S	CS(=O)CO[S](=O)=O + methyl radical ([CH3])	328.9
C-O	[CH2]S(C)=O + CS([O])(=O)=O	358.8
C-H	CS(=O)[CH]OS(C)(=O)=O + hydrogen atom ([H])	411.5
C-H	[CH2]S(=O)COS(C)(=O)=O + hydrogen atom ([H])	427.9
C-H	[CH2]S(=O)(=O)OCS(C)=O + hydrogen atom ([H])	437.7

CC(C)c1cccc(OCc2ccccc2)c1

bond	radicals formed	enthalpy of homolysis (kJ/mol)
C-O	CC(C)c1cccc([O])c1 + benzyl radical ([CH2]c1ccccc1)	225.3
C-C	methyl radical ([CH3]) + C[CH]c1cccc(OCc2ccccc2)c1	317.9
C-H	CC(C)c1cccc(O[CH]c2ccccc2)c1 + hydrogen atom ([H])	353.9
C-H	C[C](C)c1cccc(OCc2ccccc2)c1 + hydrogen atom ([H])	361.2
C-C	[CH2]Oc1cccc(C(C)C)c1 + phenyl radical ([c]1ccccc1)	419.1
C-C	isopropyl radical (C[CH]C) + [c]1cccc(OCc2ccccc2)c1	421.0
C-H	[CH2]C(C)c1cccc(OCc2ccccc2)c1 + hydrogen atom ([H])	424.9
C-O	CC(C)c1c[c]ccc1 + [O]Cc1ccccc1	425.7
C-H	CC(C)c1[c]c(OCc2ccccc2)ccc1 + hydrogen atom ([H])	462.9
C-H	CC(C)c1c[c]cc(OCc2ccccc2)c1 + hydrogen atom ([H])	467.7
C-H	CC(C)c1cccc(OCc2[c]cccc2)c1 + hydrogen atom ([H])	470.6
C-H	CC(C)c1cccc(OCc2c[c]ccc2)c1 + hydrogen atom ([H])	471.1
C-H	CC(C)c1cc[c]c(OCc2ccccc2)c1 + hydrogen atom ([H])	472.1
C-H	CC(C)c1cccc(OCc2cc[c]cc2)c1 + hydrogen atom ([H])	472.5
C-H	CC(C)c1[c]ccc(OCc2ccccc2)c1 + hydrogen atom ([H])	472.5

CC(C)N1CCN(C2CC2)CC1

bond	radicals formed	enthalpy of homolysis (kJ/mol)
C-N	isopropyl radical (C[CH]C) + C1CN(C2CC2)CC[N]1	330.0
C-C	methyl radical ([CH3]) + C[CH]N1CCN(C2CC2)CC1	339.0
C-H	C[C](C)N1CCN(C2CC2)CC1 + hydrogen atom ([H])	384.9
C-H	CC(C)N1[CH]CN(C2CC2)CC1 + hydrogen atom ([H])	385.3
C-N	CC(C)N1CC[N]CC1 + [CH]1CC1	385.3
C-H	CC(C)N1C[CH]N(C2CC2)CC1 + hydrogen atom ([H])	392.0
C-H	CC(C)N1CCN([C]2CC2)CC1 + hydrogen atom ([H])	416.6
C-H	[CH2]C(C)N1CCN(C2CC2)CC1 + hydrogen atom ([H])	423.7
C-H	CC(C)N1CCN(C2[CH]C2)CC1 + hydrogen atom ([H])	458.9

COC(=O)C(c1cocn1)C(F)(F)F

bond	radicals formed	enthalpy of homolysis (kJ/mol)
C-C	COC(=O)[CH]c1cocn1 + F[C](F)F	326.3
C-C	CO[C]=O + FC(F)(F)[CH]c1cocn1	332.2
C-H	COC(=O)[C](c1cocn1)C(F)(F)F + hydrogen atom ([H])	371.9
C-O	methyl radical ([CH3]) + [O]C(=O)C(c1cocn1)C(F)(F)F	375.9
C-H	[CH2]OC(=O)C(c1cocn1)C(F)(F)F + hydrogen atom ([H])	419.3
C-O	methoxy radical (C[O]) + O=[C]C(c1cocn1)C(F)(F)F	424.1
C-C	COC(=O)[CH]C(F)(F)F + [c]1cocn1	451.0
C-H	COC(=O)C(c1co[c]n1)C(F)(F)F + hydrogen atom ([H])	500.3
C-H	COC(=O)C(c1[c]ocn1)C(F)(F)F + hydrogen atom ([H])	514.9
C-F	COC(=O)C([C](F)F)c1cocn1 + fluorine atom ([F])	529.0

[N-]=[N+]=NC(=O)CCl

bond	radicals formed	enthalpy of homolysis (kJ/mol)
C-Cl	[CH2]C(=O)N=[N+]=[N-] + chlorine atom ([Cl])	311.9
C-N	[N]=[N+]=[N-] + O=[C]CCl	317.7
C-C	[N-]=[N+]=N[C]=O + [CH2]Cl	348.7
C-H	[N-]=[N+]=NC(=O)[CH]Cl + hydrogen atom ([H])	375.9